# Calculated tautomeric equilibria (isolated molecules, 298.15 K, from a machine-learned potential, ±1.6 kJ/mol)

| tautomer A | tautomer B | ΔH (A to B) (kJ/mol) | ΔG (A to B) (kJ/mol) |
| --- | --- | --- | --- |
| CCC=NCC(=N)O | CCC=NCC(N)=O | -54 | -55 |
| CCC=NC=C(N)O | CCC=NCC(N)=O | -67 | -70 |
| C=C(O)CCN=CCC | CCC=NCCC(C)=O | -51 | -53 |
| CCC=NCC=C(C)O | CCC=NCCC(C)=O | -31 | -34 |